**Effects of one substituent (computed, gas phase, 298.15 K, ±0.03 eV)**

**Bond dissociation enthalpy**

| substituent | molecule | product | bond dissociation enthalpy (eV) |
| --- | --- | --- | --- |
| methylthio | COc1cscc1SC | COc1[c]scc1SC + [H] | 5.108 |
| dimethylamino | COc1cscc1N(C)C | COc1[c]scc1N(C)C + [H] | 5.109 |
| tert-butyl | COc1cscc1C(C)(C)C | COc1[c]scc1C(C)(C)C + [H] | 5.112 |
| benzyl | COc1cscc1Cc1ccccc1 | COc1[c]scc1Cc1ccccc1 + [H] | 5.121 |
| isopropyl | COc1cscc1C(C)C | COc1[c]scc1C(C)C + [H] | 5.124 |
| acetyl | COc1cscc1C(C)=O | COc1[c]scc1C(C)=O + [H] | 5.125 |
| cyclopropyl | COc1cscc1C1CC1 | COc1[c]scc1C1CC1 + [H] | 5.126 |
| vinyl | C=Cc1cscc1OC | C=Cc1cs[c]c1OC + [H] | 5.126 |
| carbamoyl | COc1cscc1C(N)=O | COc1[c]scc1C(N)=O + [H] | 5.127 |
| phenyl | COc1cscc1-c1ccccc1 | COc1[c]scc1-c1ccccc1 + [H] | 5.128 |
| ethyl | CCc1cscc1OC | CCc1cs[c]c1OC + [H] | 5.128 |
| aminomethyl | COc1cscc1CN | COc1[c]scc1CN + [H] | 5.128 |
| methoxy | COc1cscc1OC | COc1[c]scc1OC + [H] | 5.131 |
| methyl | COc1cscc1C | COc1[c]scc1C + [H] | 5.132 |
| methoxycarbonyl | COC(=O)c1cscc1OC | COC(=O)c1cs[c]c1OC + [H] | 5.133 |
| amino | COc1cscc1N | COc1[c]scc1N + [H] | 5.137 |
| bromo | COc1cscc1Br | COc1[c]scc1Br + [H] | 5.137 |
| mercapto | COc1cscc1S | COc1[c]scc1S + [H] | 5.138 |
| hydroxymethyl | COc1cscc1CO | COc1[c]scc1CO + [H] | 5.139 |
| chloro | COc1cscc1Cl | COc1[c]scc1Cl + [H] | 5.141 |
| hydroxy | COc1cscc1O | COc1[c]scc1O + [H] | 5.142 |
| H | COc1ccsc1 | COc1[c]scc1 + [H] | 5.143 |
| acetoxy | COc1cscc1OC(C)=O | COc1[c]scc1OC(C)=O + [H] | 5.143 |
| formyl | COc1cscc1C=O | COc1[c]scc1C=O + [H] | 5.144 |
| fluoro | COc1cscc1F | COc1[c]scc1F + [H] | 5.144 |
| methylsulfonyl | COc1cscc1S(C)(=O)=O | COc1[c]scc1S(C)(=O)=O + [H] | 5.147 |
| acetamido | COc1cscc1NC(C)=O | COc1[c]scc1NC(C)=O + [H] | 5.148 |
| ethynyl | C#Cc1cscc1OC | C#Cc1cs[c]c1OC + [H] | 5.148 |
| nitro | COc1cscc1[N+](=O)[O-] | COc1[c]scc1[N+](=O)[O-] + [H] | 5.151 |
| carboxy | COc1cscc1C(=O)O | COc1[c]scc1C(=O)O + [H] | 5.151 |
| trifluoromethyl | COc1cscc1C(F)(F)F | COc1[c]scc1C(F)(F)F + [H] | 5.163 |
| cyano | COc1cscc1C#N | COc1[c]scc1C#N + [H] | 5.174 |

**Deprotonation enthalpy**

| substituent | molecule | product | deprotonation enthalpy (eV) |
| --- | --- | --- | --- |
| nitro | O=C1CC([N+](=O)[O-])CCN1Cl | O=C1[CH-]C([N+](=O)[O-])CCN1Cl | 15.076 |
| methylsulfonyl | CS(=O)(=O)C1CCN(Cl)C(=O)C1 | CS(=O)(=O)C1[CH-]C(=O)N(Cl)CC1 | 15.122 |
| cyano | N#CC1CCN(Cl)C(=O)C1 | N#CC1[CH-]C(=O)N(Cl)CC1 | 15.313 |
| fluoro | O=C1CC(F)CCN1Cl | O=C1[CH-]C(F)CCN1Cl | 15.341 |
| carbamoyl | NC(=O)C1CCN(Cl)C(=O)C1 | NC(=O)C1[CH-]C(=O)N(Cl)CC1 | 15.345 |
| acetoxy | CC(=O)OC1CCN(Cl)C(=O)C1 | CC(=O)OC1[CH-]C(=O)N(Cl)CC1 | 15.358 |
| acetamido | CC(=O)NC1CCN(Cl)C(=O)C1 | CC(=O)NC1[CH-]C(=O)N(Cl)CC1 | 15.377 |
| trifluoromethyl | O=C1CC(C(F)(F)F)CCN1Cl | O=C1[CH-]C(C(F)(F)F)CCN1Cl | 15.430 |
| formyl | O=CC1CCN(Cl)C(=O)C1 | O=CC1[CH-]C(=O)N(Cl)CC1 | 15.432 |
| hydroxy | O=C1CC(O)CCN1Cl | O=C1[CH-]C(O)CCN1Cl | 15.435 |
| mercapto | O=C1CC(S)CCN1Cl | O=C1[CH-]C(S)CCN1Cl | 15.453 |
| acetyl | CC(=O)C1CCN(Cl)C(=O)C1 | CC(=O)C1[CH-]C(=O)N(Cl)CC1 | 15.482 |
| methylthio | CSC1CCN(Cl)C(=O)C1 | CSC1[CH-]C(=O)N(Cl)CC1 | 15.484 |
| carboxy | O=C(O)C1CCN(Cl)C(=O)C1 | O=C(O)C1[CH-]C(=O)N(Cl)CC1 | 15.544 |
| methoxy | COC1CCN(Cl)C(=O)C1 | COC1[CH-]C(=O)N(Cl)CC1 | 15.559 |
| methoxycarbonyl | COC(=O)C1CCN(Cl)C(=O)C1 | COC(=O)C1[CH-]C(=O)N(Cl)CC1 | 15.595 |
| dimethylamino | CN(C)C1CCN(Cl)C(=O)C1 | CN(C)C1[CH-]C(=O)N(Cl)CC1 | 15.664 |
| phenyl | O=C1CC(c2ccccc2)CCN1Cl | O=C1[CH-]C(c2ccccc2)CCN1Cl | 15.669 |
| ethynyl | C#CC1CCN(Cl)C(=O)C1 | C#CC1[CH-]C(=O)N(Cl)CC1 | 15.683 |
| hydroxymethyl | O=C1CC(CO)CCN1Cl | O=C1[CH-]C(CO)CCN1Cl | 15.692 |
| aminomethyl | NCC1CCN(Cl)C(=O)C1 | NCC1[CH-]C(=O)N(Cl)CC1 | 15.701 |
| vinyl | C=CC1CCN(Cl)C(=O)C1 | C=CC1[CH-]C(=O)N(Cl)CC1 | 15.729 |
| benzyl | O=C1CC(Cc2ccccc2)CCN1Cl | O=C1[CH-]C(Cc2ccccc2)CCN1Cl | 15.738 |
| amino | NC1CCN(Cl)C(=O)C1 | NC1[CH-]C(=O)N(Cl)CC1 | 15.760 |
| tert-butyl | CC(C)(C)C1CCN(Cl)C(=O)C1 | CC(C)(C)C1[CH-]C(=O)N(Cl)CC1 | 15.766 |
| isopropyl | CC(C)C1CCN(Cl)C(=O)C1 | CC(C)C1[CH-]C(=O)N(Cl)CC1 | 15.804 |
| cyclopropyl | O=C1CC(C2CC2)CCN1Cl | O=C1[CH-]C(C2CC2)CCN1Cl | 15.810 |
| ethyl | CCC1CCN(Cl)C(=O)C1 | CCC1[CH-]C(=O)N(Cl)CC1 | 15.834 |
| methyl | CC1CCN(Cl)C(=O)C1 | CC1[CH-]C(=O)N(Cl)CC1 | 15.845 |
| H | O=C1CCCCN1Cl | O=C1[CH-]CCCN1Cl | 15.899 |

| substituent | molecule | product | deprotonation enthalpy (eV) |
| --- | --- | --- | --- |
| nitro | NC(=O)C(NC(=O)c1ccccc1)[N+](=O)[O-] | NC(=O)[C-](NC(=O)c1ccccc1)[N+](=O)[O-] | 14.285 |
| carboxy | NC(=O)C(NC(=O)c1ccccc1)C(=O)O | NC(=O)[C-](NC(=O)c1ccccc1)C(=O)O | 14.342 |
| formyl | NC(=O)C(C=O)NC(=O)c1ccccc1 | NC(=O)[C-](C=O)NC(=O)c1ccccc1 | 14.370 |
| cyano | N#CC(NC(=O)c1ccccc1)C(N)=O | N#C[C-](NC(=O)c1ccccc1)C(N)=O | 14.538 |
| acetyl | CC(=O)C(NC(=O)c1ccccc1)C(N)=O | CC(=O)[C-](NC(=O)c1ccccc1)C(N)=O | 14.593 |
| carbamoyl | NC(=O)C(NC(=O)c1ccccc1)C(N)=O | NC(=O)[C-](NC(=O)c1ccccc1)C(N)=O | 14.708 |
| methoxycarbonyl | COC(=O)C(NC(=O)c1ccccc1)C(N)=O | COC(=O)[C-](NC(=O)c1ccccc1)C(N)=O | 14.774 |
| methylsulfonyl | CS(=O)(=O)C(NC(=O)c1ccccc1)C(N)=O | CS(=O)(=O)[C-](NC(=O)c1ccccc1)C(N)=O | 14.812 |
| ethynyl | C#CC(NC(=O)c1ccccc1)C(N)=O | C#C[C-](NC(=O)c1ccccc1)C(N)=O | 14.955 |
| vinyl | C=CC(NC(=O)c1ccccc1)C(N)=O | C=C[C-](NC(=O)c1ccccc1)C(N)=O | 15.130 |
| trifluoromethyl | NC(=O)C(NC(=O)c1ccccc1)C(F)(F)F | NC(=O)[C-](NC(=O)c1ccccc1)C(F)(F)F | 15.161 |
| methylthio | CSC(NC(=O)c1ccccc1)C(N)=O | CS[C-](NC(=O)c1ccccc1)C(N)=O | 15.294 |
| mercapto | NC(=O)C(S)NC(=O)c1ccccc1 | NC(=O)[C-](S)NC(=O)c1ccccc1 | 15.356 |
| chloro | NC(=O)C(Cl)NC(=O)c1ccccc1 | NC(=O)[C-](Cl)NC(=O)c1ccccc1 | 15.413 |
| acetamido | CC(=O)NC(NC(=O)c1ccccc1)C(N)=O | CC(=O)N[C-](NC(=O)c1ccccc1)C(N)=O | 15.466 |
| bromo | NC(=O)C(Br)NC(=O)c1ccccc1 | NC(=O)[C-](Br)NC(=O)c1ccccc1 | 15.472 |
| hydroxymethyl | NC(=O)C(CO)NC(=O)c1ccccc1 | NC(=O)[C-](CO)NC(=O)c1ccccc1 | 15.490 |
| H | NC(=O)CNC(=O)c1ccccc1 | NC(=O)[CH-]NC(=O)c1ccccc1 | 15.573 |
| cyclopropyl | NC(=O)C(NC(=O)c1ccccc1)C1CC1 | NC(=O)[C-](NC(=O)c1ccccc1)C1CC1 | 15.670 |
| ethyl | CCC(NC(=O)c1ccccc1)C(N)=O | CC[C-](NC(=O)c1ccccc1)C(N)=O | 15.719 |
| tert-butyl | CC(C)(C)C(NC(=O)c1ccccc1)C(N)=O | CC(C)(C)[C-](NC(=O)c1ccccc1)C(N)=O | 15.726 |
| isopropyl | CC(C)C(NC(=O)c1ccccc1)C(N)=O | CC(C)[C-](NC(=O)c1ccccc1)C(N)=O | 15.748 |
| dimethylamino | CN(C)C(NC(=O)c1ccccc1)C(N)=O | CN(C)[C-](NC(=O)c1ccccc1)C(N)=O | 15.761 |
| methyl | CC(NC(=O)c1ccccc1)C(N)=O | C[C-](NC(=O)c1ccccc1)C(N)=O | 15.779 |
| fluoro | NC(=O)C(F)NC(=O)c1ccccc1 | NC(=O)[C-](F)NC(=O)c1ccccc1 | 15.782 |
| acetoxy | CC(=O)OC(NC(=O)c1ccccc1)C(N)=O | CC(=O)O[C-](NC(=O)c1ccccc1)C(N)=O | 15.798 |
| amino | NC(=O)C(N)NC(=O)c1ccccc1 | NC(=O)[C-](N)NC(=O)c1ccccc1 | 15.831 |
| hydroxy | NC(=O)C(O)NC(=O)c1ccccc1 | NC(=O)[C-](O)NC(=O)c1ccccc1 | 15.846 |
| aminomethyl | NCC(NC(=O)c1ccccc1)C(N)=O | NC[C-](NC(=O)c1ccccc1)C(N)=O | 15.913 |
| methoxy | COC(NC(=O)c1ccccc1)C(N)=O | CO[C-](NC(=O)c1ccccc1)C(N)=O | 16.079 |